Reaction energies, calculated (gas phase, 298.15 K, ±0.6 to 1.2 kcal/mol)

reaction,type,heat of reaction (kcal/mol),ΔG (kcal/mol),log10 K
O=S(=O)(Nc1cccc(Br)c1)C1CSc2cnc(CO)cc21 + ClCl ⇌ O=S(=O)(Nc1cccc(Br)c1)C1c2cc(CO)ncc2SC1Cl + Cl,chlorination of a saturated carbon,-26.3,-25.6,18.8
O=S(=O)(Nc1cccc(Br)c1)C1CSc2cnc(CO)cc21 ⇌ O=Cc1cc2c(cn1)SCC2S(=O)(=O)Nc1cccc(Br)c1 + [H][H],loss of hydrogen from the alcohol,18.1,9.1,-6.7
O=S(=O)(Nc1cccc(Br)c1)C1CSc2cnc(CO)cc21 + O[N+](=O)[O-] ⇌ O=[N+]([O-])c1c(CO)ncc2c1C(S(=O)(=O)Nc1cccc(Br)c1)CS2 + O,nitration of the aromatic ring with nitric acid,-23.9,-21.8,16.0
O=S(=O)(Nc1cccc(Br)c1)C1CSc2cnc(CO)cc21 + ClCl ⇌ O=S(=O)(Nc1cc(Cl)cc(Br)c1)C1CSc2cnc(CO)cc21 + Cl,chlorination of the aromatic ring,-28.1,-27.4,20.1
CC=CC(=O)CS(C)(=O)=O + CN ⇌ CC=CC(CS(C)(=O)=O)=NC + O,imine formation with methylamine,-2.1,-0.9,0.7
CC=CC(=O)CS(C)(=O)=O + O ⇌ CC=CC(O)(O)CS(C)(=O)=O,hydration of the carbonyl group,-6.4,5.8,-4.2
CC=CC(=O)CS(C)(=O)=O + CO ⇌ CC=CC(O)(CS(C)(=O)=O)OC,addition of methanol to the carbonyl group,-9.7,3.8,-2.8
CC=CC(=O)CS(C)(=O)=O + Cl ⇌ CC(Cl)CC(=O)CS(C)(=O)=O,addition of hydrogen chloride to the C=C bond,-13.2,-1.9,1.4
CC(=O)Nc1ccc(C)o1 + ClCl ⇌ Cc1ccc(NC(=O)CCl)o1 + Cl,chlorination of a saturated carbon,-26.8,-25.7,18.8
CC(=O)Nc1ccc(C)o1 + O[N+](=O)[O-] ⇌ CC(=O)Nc1oc(C)cc1[N+](=O)[O-] + O,nitration of the aromatic ring with nitric acid,-29.6,-27.9,20.4
CC(=O)Nc1ccc(C)o1 + ClCl ⇌ CC(=O)Nc1ccc(CCl)o1 + Cl,chlorination of a saturated carbon,-26.3,-25.7,18.9
NCC(O)C(O)CC(F)F ⇌ NCC(O)=CCC(F)F + O,loss of water,8.0,-4.2,3.1
NCC(O)C(O)CC(F)F ⇌ NCC(=O)C(O)CC(F)F + [H][H],loss of hydrogen from the alcohol,18.4,8.8,-6.5
NCC(O)C(O)CC(F)F ⇌ NCC(O)C(=O)CC(F)F + [H][H],loss of hydrogen from the alcohol,19.0,9.7,-7.1
NCC(O)C(O)CC(F)F + C ⇌ CCC(F)F + NCC(O)CO,exchange of groups with methane,7.0,4.7,-3.4
O=C1CC([N+](=O)[O-])CCN1[N+](=O)[O-] + ClCl ⇌ O=C1CC([N+](=O)[O-])C(Cl)CN1[N+](=O)[O-] + Cl,chlorination of a saturated carbon,-26.2,-25.6,18.7
O=C1CC([N+](=O)[O-])CCN1[N+](=O)[O-] + ClCl ⇌ O=C1C(Cl)C([N+](=O)[O-])CCN1[N+](=O)[O-] + Cl,chlorination of a saturated carbon,-23.9,-23.2,17.0
O=C1CC([N+](=O)[O-])CCN1[N+](=O)[O-] + 3 [H][H] ⇌ NC1CCN([N+](=O)[O-])C(=O)C1 + 2 O,reduction of the nitro group with hydrogen,-106.5,-103.2,75.7
C=CC1CC(N(C)C)CO1 + Cl ⇌ CC(Cl)C1CC(N(C)C)CO1,addition of hydrogen chloride to the C=C bond,-19.1,-8.1,5.9
C=CC1CC(N(C)C)CO1 + [H][H] ⇌ CCC1CC(N(C)C)CO1,hydrogenation of the C=C bond,-31.5,-22.3,16.3
C=CC1CC(N(C)C)CO1 + O ⇌ CN(C)C1COC(CCO)C1,addition of water to the C=C bond,-11.5,0.1,-0.1
C=CC1CC(N(C)C)CO1 + BrBr ⇌ CN(C)C1COC(C(Br)CBr)C1,addition of bromine to the C=C bond,-30.2,-17.8,13.1
CC(C)c1cocc1Cl + ClCl ⇌ CC(C)c1coc(Cl)c1Cl + Cl,chlorination of the aromatic ring,-26.3,-25.9,19.0
CC(C)c1cocc1Cl + ClCl ⇌ CC(C)(Cl)c1cocc1Cl + Cl,chlorination of a saturated carbon,-31.6,-30.5,22.4
CC(C)c1cocc1Cl + O[N+](=O)[O-] ⇌ CC(C)c1coc([N+](=O)[O-])c1Cl + O,nitration of the aromatic ring with nitric acid,-22.9,-21.5,15.8
CC(C)c1cocc1Cl + C ⇌ CC + CCc1cocc1Cl,exchange of groups with methane,3.4,2.2,-1.6